Calculated positions (Å), relaxed molecules. Atoms in the order of the SMILES, hydrogens last

Positions:
N1 -2.43 -0.20 0.09
C2 -1.89 -0.79 -1.13
C3 -0.58 -0.06 -1.47
O4 -0.80 1.32 -1.51
C5 0.49 -0.46 -0.50
C6 1.13 0.39 0.31
C7 2.16 -0.10 1.24
O8 2.49 -1.27 1.37
C9 2.87 0.92 2.12
O10 2.60 2.10 2.11
H11 -1.95 -0.54 0.90
H12 -3.41 -0.42 0.19
H13 -1.71 -1.86 -1.08
H14 -2.59 -0.60 -1.94
H15 -0.26 -0.37 -2.47
H16 -1.45 1.49 -0.81
H17 0.75 -1.51 -0.46
H18 0.93 1.45 0.29
H19 3.64 0.49 2.76

Bonds of each atom but hydrogen, with their lengths:
N1: C2 1.46, H11 1.00, H12 1.01
C2: N1 1.46, C3 1.54, H13 1.09, H14 1.09
C3: C2 1.54, O4 1.40, C5 1.50, H15 1.09
O4: C3 1.40, H16 0.97
C5: C3 1.50, C6 1.34, H17 1.08
C6: C5 1.34, C7 1.47, H18 1.08
C7: C6 1.47, O8 1.22, C9 1.52
O8: C7 1.22
C9: C7 1.52, O10 1.21, H19 1.09
O10: C9 1.21

Double bonds: C5=C6, C7=O8, C9=O10

SMILES: NC[C@@H](O)/C=C/C(=O)C=O

Positions:
C1 -0.76 2.93 1.94
C2 -0.32 1.91 2.42
C3 0.20 0.67 2.99
C4 0.44 -0.42 1.98
C5 0.20 -0.34 0.67
C6 0.45 -1.43 -0.25
C7 0.20 -1.38 -1.57
O8 -0.34 -0.28 -2.15
C9 -0.37 -0.34 -3.57
H10 -1.14 3.82 1.52
H11 1.14 0.89 3.51
H12 -0.49 0.31 3.75
H13 0.84 -1.34 2.39
H14 -0.20 0.58 0.26
H15 0.87 -2.35 0.13
H16 0.41 -2.21 -2.22
H17 -0.88 0.55 -3.91
H18 -0.90 -1.22 -3.91
H19 0.65 -0.35 -3.97

Bonds of each atom but hydrogen, with their lengths:
C1: C2 1.21, H10 1.05
C2: C1 1.21, C3 1.46
C3: C2 1.46, C4 1.51, H11 1.10, H12 1.09
C4: C3 1.51, C5 1.33, H13 1.08
C5: C4 1.33, C6 1.45, H14 1.08
C6: C5 1.45, C7 1.34, H15 1.08
C7: C6 1.34, O8 1.36, H16 1.07
O8: C7 1.36, C9 1.42
C9: O8 1.42, H17 1.08, H18 1.08, H19 1.10

Double bonds: C4=C5, C6=C7
Triple bond: C1#C2

SMILES: C#CC/C=C/C=C\OC